# Computed conformers (isolated molecules, atoms numbered as in the SMILES, hydrogens last, from a machine-learned potential, ±0.1 kcal/mol)

## N[C@H]1C[C@@H](S)C(=O)O1

conformer	shape	relative energy (kcal/mol)
1	H9-N1-C2-C3 179°; C3-C4-S5-H15 153°	0.00
2	H9-N1-C2-C3 -180°; C3-C4-S5-H15 84°	1.48
3	H9-N1-C2-C3 -58°; C3-C4-S5-H15 -61°	1.51
4	H9-N1-C2-C3 -6°; C3-C4-S5-H15 150°	4.05

## N[C@H]1C[C@@H]([N+](=O)[O-])C(=O)O1

conformer	shape	relative energy (kcal/mol)
1	H11-N1-C2-C3 -54°; C3-C4-N5-O6 -135°; hydrogen bond N1-H···O7 2.24 Å	0.00
2	H11-N1-C2-C3 -58°; C3-C4-N5-O6 -135°	0.76
3	H11-N1-C2-C3 129°; C3-C4-N5-O6 43°	4.84
4	H11-N1-C2-C3 -175°; C3-C4-N5-O6 -48°	5.14